**Calculated geometry and vibrations (isolated molecules, Å, at the energy minimum)**

CC(=O)OCC(=O)/C=C/S(C)(=O)=O, C7H10O5S

Vibrational wavenumbers, cm⁻¹: 23, 32, 57, 78, 86, 106, 110, 144, 202, 220, 241, 302, 311, 322, 343, 414, 478, 499, 518, 542, 598, 647, 725, 770, 796, 839, 866, 924, 976, 988, 993, 1005, 1041, 1071, 1074, 1146, 1182, 1228, 1273, 1304, 1316, 1355, 1383, 1404, 1415, 1460, 1460, 1462, 1482, 1488, 1670, 1779, 1814, 3059, 3061, 3068, 3116, 3145, 3166, 3178, 3180, 3184, 3195
Zero-point energy: 4.669 eV
Entropy at 298.15 K (vibrations below 60 cm^-1 counted as 60): 510.8 J/(mol K)
Rotational constants (GHz): 2.176, 0.247, 0.246

23
CC(=O)OCC(=O)/C=C/S(C)(=O)=O
C -3.3370 2.9092 1.5091
C -2.5539 2.0584 0.5619
O -2.8768 0.9808 0.1394
O -1.3870 2.6598 0.2204
C -0.5365 1.8533 -0.5642
C 0.1058 0.7526 0.2544
O -0.0660 0.6430 1.4444
C 0.9759 -0.1797 -0.5217
C 1.6292 -1.1620 0.0944
S 2.7113 -2.2115 -0.8136
C 1.9588 -3.7964 -0.6374
O 2.6480 -1.8333 -2.1938
O 3.9633 -2.2309 -0.1197
H -4.3437 2.5174 1.5967
H -3.3517 3.9414 1.1696
H -2.8472 2.8819 2.4811
H 0.2432 2.5066 -0.9552
H -1.0753 1.4038 -1.3997
H 1.0789 -0.0514 -1.5926
H 1.5680 -1.3231 1.1630
H 1.8951 -4.0445 0.4185
H 2.6182 -4.4945 -1.1487
H 0.9794 -3.7806 -1.1062

CC(C)(C)/C=C/C(=O)CN, C8H15NO

Vibrational wavenumbers, cm⁻¹: 33, 61, 103, 104, 125, 191, 232, 240, 252, 283, 302, 318, 343, 372, 432, 459, 513, 555, 699, 774, 838, 888, 924, 942, 949, 958, 964, 966, 1018, 1053, 1061, 1089, 1170, 1172, 1226, 1243, 1315, 1324, 1334, 1387, 1394, 1398, 1403, 1428, 1463, 1486, 1492, 1494, 1510, 1511, 1526, 1679, 1684, 1759, 3028, 3029, 3029, 3033, 3069, 3106, 3108, 3109, 3112, 3113, 3114, 3135, 3174, 3506, 3579
Zero-point energy: 5.993 eV
Entropy at 298.15 K (vibrations below 60 cm^-1 counted as 60): 455.9 J/(mol K)
Rotational constants (GHz): 3.095, 0.534, 0.508

25
CC(C)(C)/C=C/C(=O)CN
C 0.2305 0.7407 -2.2091
C 1.2277 0.5544 -1.0727
C 2.3076 -0.4476 -1.4944
C 1.8921 1.8961 -0.7457
C 0.5841 0.0404 0.1820
C -0.7074 -0.2446 0.3734
C -1.1918 -0.7463 1.6837
O -0.4594 -0.9248 2.6360
C -2.6829 -1.0284 1.7701
N -3.1635 -1.5147 3.0436
H -0.2504 -0.2018 -2.4723
H -0.5440 1.4602 -1.9422
H 0.7451 1.1143 -3.0945
H 2.8442 -0.0742 -2.3673
H 3.0292 -0.6038 -0.6920
H 1.8659 -1.4113 -1.7478
H 2.6065 1.7886 0.0709
H 1.1482 2.6367 -0.4529
H 2.4268 2.2714 -1.6191
H 1.2496 -0.1149 1.0276
H -1.4410 -0.1197 -0.4134
H -3.2101 -0.1084 1.5031
H -2.9309 -1.7461 0.9835
H -2.6658 -2.3628 3.2829
H -2.9103 -0.8534 3.7669

CC(C)(C)/C=C\C(=O)CN, C8H15NO

Vibrational wavenumbers, cm⁻¹: 20, 67, 116, 126, 164, 212, 219, 240, 259, 284, 299, 323, 361, 375, 406, 436, 578, 590, 702, 753, 759, 874, 920, 928, 950, 956, 968, 972, 1012, 1061, 1062, 1079, 1168, 1175, 1240, 1249, 1261, 1329, 1372, 1394, 1395, 1398, 1424, 1460, 1463, 1484, 1494, 1499, 1509, 1516, 1532, 1661, 1679, 1753, 3026, 3031, 3031, 3034, 3071, 3098, 3100, 3102, 3113, 3119, 3151, 3153, 3155, 3505, 3579
Zero-point energy: 6.000 eV
Entropy at 298.15 K (vibrations below 60 cm^-1 counted as 60): 448.1 J/(mol K)
Rotational constants (GHz): 3.048, 0.649, 0.610

25
CC(C)(C)/C=C\C(=O)CN
C -0.8408 1.0939 -1.5684
C -1.4662 0.4693 -0.3173
C -1.2562 1.3793 0.8965
C -2.9703 0.3098 -0.5524
C -0.8946 -0.9098 -0.0639
C 0.3543 -1.3321 0.2028
C 1.6105 -0.5616 0.3420
O 1.7116 0.6430 0.2123
C 2.8305 -1.4105 0.6783
N 4.0753 -0.6932 0.8294
H -1.3128 2.0581 -1.7649
H -1.0024 0.4555 -2.4379
H 0.2256 1.2509 -1.4370
H -1.7375 2.3414 0.7137
H -0.1998 1.5505 1.0806
H -1.7066 0.9409 1.7880
H -3.4584 -0.1276 0.3199
H -3.4271 1.2801 -0.7450
H -3.1654 -0.3335 -1.4117
H -1.6325 -1.7068 -0.1052
H 0.4799 -2.4002 0.3454
H 2.6079 -1.9614 1.5961
H 2.9346 -2.1695 -0.1012
H 3.9600 0.0295 1.5284
H 4.2802 -0.1961 -0.0282

CC(C)(C)/C=C/C(=O)COC(F)(F)F, C9H13F3O2

Vibrational wavenumbers, cm⁻¹: 9, 18, 50, 64, 102, 117, 134, 159, 196, 231, 263, 287, 303, 329, 342, 374, 410, 431, 440, 479, 525, 573, 604, 630, 650, 700, 779, 859, 901, 915, 948, 950, 962, 965, 1014, 1027, 1053, 1062, 1107, 1186, 1198, 1234, 1242, 1270, 1278, 1308, 1319, 1333, 1357, 1398, 1404, 1406, 1430, 1487, 1492, 1493, 1495, 1511, 1511, 1527, 1674, 1751, 3029, 3030, 3034, 3066, 3107, 3109, 3110, 3113, 3114, 3116, 3134, 3136, 3224
Zero-point energy: 5.802 eV
Entropy at 298.15 K (vibrations below 60 cm^-1 counted as 60): 520.2 J/(mol K)
Rotational constants (GHz): 1.248, 0.270, 0.244

27
CC(C)(C)/C=C/C(=O)COC(F)(F)F
C 0.8541 2.5581 -1.7007
C 0.3795 2.0076 -0.3514
C -0.4448 3.0838 0.3640
C 1.5817 1.6308 0.5048
C -0.5229 0.8405 -0.6224
C -0.3622 -0.4154 -0.1894
C -1.3490 -1.4503 -0.5570
O -2.3038 -1.2533 -1.2801
C -1.1561 -2.8663 -0.0427
O -0.2010 -2.8793 1.0247
C 0.0951 -4.0945 1.5023
F 0.9735 -3.9529 2.4766
F -0.9764 -4.7292 1.9873
F 0.6245 -4.8943 0.5701
H 0.0065 2.8441 -2.3240
H 1.4405 1.8153 -2.2412
H 1.4752 3.4408 -1.5450
H -1.3133 3.3701 -0.2296
H 0.1655 3.9732 0.5246
H -0.7940 2.7266 1.3325
H 2.2036 2.5098 0.6743
H 1.2700 1.2475 1.4765
H 2.1959 0.8733 0.0172
H -1.3979 1.0475 -1.2337
H 0.4713 -0.7073 0.4301
H -2.1164 -3.2441 0.3008
H -0.7990 -3.4823 -0.8686